Effects of one substituent, calculated (isolated molecules, 298.15 K, machine-learned potential, ±0.6 kcal/mol)

Bond dissociation enthalpy

substituent	molecule	product	bond dissociation enthalpy (kcal/mol)
H	COC(=O)CNC(=O)c1ccccc1	COC(=O)CNC(=O)c1c[c]ccc1 + [H]	112.8
methylthio	COC(=O)CNC(=O)c1cccc(SC)c1	COC(=O)CNC(=O)c1c[c]cc(SC)c1 + [H]	112.8
ethynyl	C#Cc1cccc(C(=O)NCC(=O)OC)c1	C#Cc1c[c]cc(C(=O)NCC(=O)OC)c1 + [H]	113.0
carbamoyl	COC(=O)CNC(=O)c1cccc(C(N)=O)c1	COC(=O)CNC(=O)c1c[c]cc(C(N)=O)c1 + [H]	113.1
carboxy	COC(=O)CNC(=O)c1cccc(C(=O)O)c1	COC(=O)CNC(=O)c1c[c]cc(C(=O)O)c1 + [H]	113.2

substituent	molecule	product	bond dissociation enthalpy (kcal/mol)
4-methylphenyl	Cc1ccc(CNC(=O)C(C)N)cc1	Cc1ccc([CH]NC(=O)C(C)N)cc1 + [H]	81.6
aminomethyl	CC(N)C(=O)NCCN	CC(N)C(=O)N[CH]CN + [H]	92.0
cyclopropyl	CC(N)C(=O)NCC1CC1	CC(N)C(=O)N[CH]C1CC1 + [H]	92.6
acetoxy	CC(=O)OCNC(=O)C(C)N	CC(=O)O[CH]NC(=O)C(C)N + [H]	97.8
fluoro	CC(N)C(=O)NCF	CC(N)C(=O)N[CH]F + [H]	98.6

Hydrolysis of the C(=O)-O bond with O

substituent	molecule	product	reaction enthalpy (kcal/mol)
carbamoyl	C=CC(OC(=O)CSC)C(N)=O	C=CC(O)C(N)=O + CSCC(=O)O	2.8
methylthio	C=CC(OC(=O)CSC)SC	C=CC(O)SC + CSCC(=O)O	3.0
ethyl	C=CC(CC)OC(=O)CSC	C=CC(O)CC + CSCC(=O)O	4.3
H	C=CCOC(=O)CSC	C=CCO + CSCC(=O)O	4.8
4-methylphenyl	C=CC(OC(=O)CSC)c1ccc(C)cc1	C=CC(O)c1ccc(C)cc1 + CSCC(=O)O	4.9